Geometry and vibrations of N#Cc1ccc([C@@H]2CN2)cc1, C9H8N2 (computed, gas phase, Å, at the energy minimum)

19
N#Cc1ccc([C@@H]2CN2)cc1 C9H8N2
N 4.495 -2.046 -0.577
C 3.434 -1.610 -0.411
C 2.120 -1.075 -0.205
C 1.937 0.306 -0.101
C 0.667 0.820 0.106
C -0.432 -0.033 0.208
C -1.800 0.509 0.400
C -2.353 1.537 -0.519
N -1.901 1.912 0.823
C -0.240 -1.410 0.106
C 1.027 -1.935 -0.100
H 2.790 0.964 -0.174
H 0.514 1.885 0.212
H -2.514 -0.190 0.818
H -3.414 1.518 -0.723
H -1.724 1.899 -1.320
H -2.695 2.027 1.440
H -1.087 -2.078 0.191
H 1.177 -3.002 -0.175

Frequencies (harmonic, cm-1): 54, 84, 129, 184, 216, 322, 362, 408, 490, 502, 554, 568, 650, 683, 740, 808, 839, 861, 882, 902, 927, 973, 979, 998, 1040, 1102, 1120, 1128, 1160, 1197, 1217, 1228, 1255, 1287, 1318, 1339, 1425, 1456, 1516, 1551, 1613, 1663, 2280, 3128, 3153, 3182, 3199, 3210, 3213, 3224, 3533
Zero-point energy: 394 kJ/mol
Entropy at 298.15 K (vibrations below 60 cm^-1 counted as 60): 396.9 J/(mol K)
Rotational constants (GHz): 4.113, 0.561, 0.512